# Tautomeric equilibria (computed, gas phase, 298.15 K, ±0.4 kcal/mol)

| tautomer A | tautomer B | ΔH (A to B) (kcal/mol) | ΔG (A to B) (kcal/mol) | B at equilibrium (%) |
| --- | --- | --- | --- | --- |
| CC(=O)OCB(O)O | C=C(O)OCB(O)O | 25.8 | 26.4 | <1 |
| CC(=O)OCC(C)(C)C | C=C(O)OCC(C)(C)C | 25.6 | 26.2 | <1 |
| CC(=O)OCC(C)C | C=C(O)OCC(C)C | 25.5 | 26.1 | <1 |